Calculated positions (Å), relaxed molecules. Atoms in the order of the SMILES, hydrogens last

atom x y z
C1 3.543 -2.141 1.688
C2 2.097 -1.750 1.516
O3 1.364 -1.539 2.470
N4 1.653 -1.678 0.235
C5 0.306 -1.231 -0.053
C6 0.173 0.291 -0.055
C7 1.081 0.880 -1.080
O8 1.585 0.279 -2.000
O9 1.286 2.203 -0.902
Si10 -1.634 0.848 -0.343
C11 -2.067 0.542 -2.132
C12 -1.810 2.653 0.079
C13 -2.709 -0.178 0.784
H14 4.098 -2.146 0.752
H15 4.010 -1.453 2.388
H16 3.580 -3.137 2.126
H17 2.317 -1.683 -0.519
H18 0.021 -1.634 -1.022
H19 -0.343 -1.652 0.711
H20 0.453 0.688 0.925
H21 1.868 2.481 -1.621
H22 -3.101 0.829 -2.330
H23 -1.427 1.118 -2.801
H24 -1.959 -0.511 -2.395
H25 -1.531 2.842 1.115
H26 -1.182 3.276 -0.556
H27 -2.848 2.968 -0.050
H28 -2.734 -1.226 0.485
H29 -2.352 -0.132 1.813
H30 -3.734 0.195 0.769

SMILES: CC(=O)NC[C@@H](C(=O)O)[Si](C)(C)C

---

atom x y z
F1 -4.288 -1.861 1.251
C2 -3.317 -0.961 1.024
C3 -2.738 -0.904 -0.229
C4 -1.735 0.033 -0.453
C5 -1.327 0.910 0.554
C6 -0.202 1.901 0.311
B7 1.008 0.994 0.712
C8 1.832 0.159 -0.312
C9 2.692 -0.852 0.129
C10 3.411 -1.604 -0.793
N11 3.345 -1.410 -2.112
C12 2.537 -0.436 -2.542
C13 1.772 0.357 -1.696
C14 -1.926 0.805 1.811
C15 -2.929 -0.124 2.055
H16 -3.066 -1.579 -1.004
H17 -1.267 0.083 -1.427
H18 -0.329 2.765 0.961
H19 -0.213 2.231 -0.726
H20 1.248 0.848 1.873
H21 2.793 -1.058 1.187
H22 4.071 -2.396 -0.463
H23 2.502 -0.289 -3.614
H24 1.142 1.126 -2.121
H25 -1.609 1.466 2.607
H26 -3.406 -0.206 3.020

SMILES: Fc1ccc(CBc2ccncc2)cc1

---

atom x y z
C1 -1.136 -0.424 2.085
C2 -1.174 0.405 0.808
C3 0.150 0.398 0.091
C4 0.427 -0.765 -0.841
C5 1.819 -0.628 -1.417
C6 1.579 0.599 -1.913
C7 0.155 0.626 -1.405
H8 -2.102 -0.425 2.587
H9 -0.867 -1.457 1.864
H10 -0.396 -0.030 2.781
H11 -1.454 1.435 1.040
H12 -1.942 0.016 0.133
H13 0.994 0.787 0.651
H14 -0.238 -1.612 -0.898
H15 2.712 -1.222 -1.294
H16 2.208 1.366 -2.341
H17 -0.735 0.932 -1.932

SMILES: CC[C@H]1[C@@H]2C=C[C@@H]21